## Heats of reaction, calculated (gas phase, 298.15 K, machine-learned potential, ±0.6 kcal/mol)

reaction: ΔH (kcal/mol)
CS(=O)CN=CO + ClCl (chlorine) = CS(=O)C(Cl)N=CO + Cl (hydrogen chloride): -27.9
CS(=O)CN=CO + ClCl (chlorine) = O=S(CCl)CN=CO + Cl (hydrogen chloride): -22.6
CS(=O)CN=CO + [H][H] (hydrogen) = CS(=O)CNCO: -12.1
CSC=NCC(C)(C)C + [H][H] (hydrogen) = CSCNCC(C)(C)C: -16.5
CSC=NCC(C)(C)C + OO (hydrogen peroxide) = CS(=O)C=NCC(C)(C)C + O (water): -43.6
CSC=NCC(C)(C)C + C (methane) = CC (ethane) + CSC=NCC(C)C: 5.4
CSC=NCC(C)(C)C + C (methane) = CC(C)(C)C (neopentane) + CN=CSC: 4.8
CSC=NCC(C)(C)C + ClCl (chlorine) = CC(C)(C)CN=CSCCl + Cl (hydrogen chloride): -24.3
CSC=NCC(C)(C)C + ClCl (chlorine) = CSC=NCC(C)(C)CCl + Cl (hydrogen chloride): -28.8
CSC=NCCC#N + [H][H] (hydrogen) = CSCNCCC#N: -17.3
CSC=NCCC#N + ClCl (chlorine) = N#CCCN=CSCCl + Cl (hydrogen chloride): -23.6
CSC=NCCC#N + O (water) = CSC=NCCC(N)=O: -18.6
CSC=NCCC#N + OO (hydrogen peroxide) = CS(=O)C=NCCC#N + O (water): -43.4
CSC=NCCC#N + ClCl (chlorine) = CSC=NCC(Cl)C#N + Cl (hydrogen chloride): -23.9
CSC=NCCC#N + C (methane) = C#N (hydrogen cyanide) + CCCN=CSC: 10.0
CSC=NCCC#N + C (methane) = CC#N (acetonitrile) + CCN=CSC: 1.9
CSC=NCS + ClCl (chlorine) = CSC=NC(S)Cl + Cl (hydrogen chloride): -29.8
CSC=NCS + [H][H] (hydrogen) = CSCNCS: -19.5
CSC=NCS + ClCl (chlorine) = SCN=CSCCl + Cl (hydrogen chloride): -24.9
CSC=NCS + OO (hydrogen peroxide) = CS(=O)C=NCS + O (water): -42.9
CSCN=CC(N)=O + [H][H] (hydrogen) = CSCNCC(N)=O: -21.7
CSCN=CC(N)=O + C (methane) = C=NCSC + CC(N)=O (acetamide): 8.6
CSCN=CC(N)=O + ClCl (chlorine) = CSC(Cl)N=CC(N)=O + Cl (hydrogen chloride): -27.3
CSCN=CC(N)=O + OO (hydrogen peroxide) = CS(=O)CN=CC(N)=O + O (water): -51.4
CSCN=CC(N)=O + C (methane) = CC=NCSC + NC=O (formamide): 8.3
CSCN=CC(N)=O + ClCl (chlorine) = NC(=O)C=NCSCCl + Cl (hydrogen chloride): -26.6
CSCN=CC(N)=O + O (water) = CSCN=CC(=O)O + N (ammonia): 4.9